## Geometry and vibrations (computed, gas phase, Å, at the energy minimum)

### CC(C)(C)c1cccc(C(=O)OC[N+](=O)[O-])c1, C12H15NO4

Vibrational wavenumbers, cm⁻¹: 24, 31, 42, 52, 92, 118, 123, 172, 215, 233, 265, 289, 318, 321, 327, 337, 351, 379, 386, 436, 458, 482, 537, 558, 574, 578, 672, 709, 712, 755, 771, 821, 827, 882, 918, 937, 948, 954, 957, 964, 1004, 1017, 1046, 1055, 1080, 1111, 1116, 1141, 1180, 1197, 1244, 1247, 1274, 1306, 1319, 1326, 1348, 1386, 1402, 1402, 1412, 1432, 1464, 1475, 1488, 1491, 1496, 1511, 1514, 1522, 1529, 1632, 1641, 1654, 1802, 3029, 3030, 3034, 3106, 3107, 3109, 3113, 3116, 3119, 3124, 3192, 3200, 3204, 3212, 3227
Zero-point energy: 680.1 kJ/mol
Entropy at 298.15 K (vibrations below 60 cm^-1 counted as 60): 539.8 J/(mol K)
Rotational constants (GHz): 1.143, 0.207, 0.192

32
C12H15NO4
C 1.8450 -1.5171 2.0997
H -0.7435 -3.1887 0.5266
H 1.3832 -0.0501 -3.3253
H -0.0031 -3.5361 2.0950
C 1.9886 -3.2231 0.3034
C 1.2950 -1.0337 -1.4220
C 0.9981 -0.0068 -2.3165
H -0.3863 0.1287 1.2708
H -0.8531 -2.0124 1.8364
C 1.1133 -2.1224 0.8966
H 2.0686 -2.2952 2.8305
H 1.9119 -1.8520 -1.7623
O -1.2824 3.1858 -1.0540
C -0.2039 -2.7498 1.3661
O -3.8485 2.7245 -1.1761
C -2.1093 4.2212 -0.6568
C -0.2752 1.0926 -0.6166
H 2.9547 -2.8374 -0.0234
H 1.2420 -0.7555 2.5926
C -1.1161 2.1990 -0.1155
C 0.8127 -1.0200 -0.1124
N -3.5673 3.8437 -0.8038
C 0.2122 1.0640 -1.9234
H 1.5047 -3.7109 -0.5431
H -1.9548 5.0619 -1.3217
H -0.0267 1.8602 -2.6107
H 2.7837 -1.0574 1.7892
H 2.1738 -3.9819 1.0635
C 0.0203 0.0632 0.2713
O -1.6012 2.2762 0.9802
O -4.3464 4.7396 -0.5257
H -1.9899 4.4897 0.3875

### CC(C)COC(=O)c1cccc(C(C)C)c1, C14H20O2

Vibrational wavenumbers, cm⁻¹: 22, 32, 43, 50, 77, 116, 126, 173, 196, 220, 235, 239, 259, 268, 300, 308, 323, 352, 376, 422, 436, 465, 467, 535, 574, 580, 679, 711, 768, 780, 829, 842, 850, 916, 932, 937, 937, 940, 953, 964, 974, 987, 1001, 1017, 1030, 1090, 1110, 1135, 1141, 1163, 1182, 1186, 1205, 1211, 1238, 1289, 1314, 1324, 1344, 1348, 1351, 1383, 1385, 1403, 1408, 1416, 1422, 1431, 1477, 1489, 1493, 1496, 1498, 1502, 1510, 1512, 1512, 1519, 1524, 1634, 1657, 1771, 3028, 3030, 3032, 3034, 3036, 3055, 3067, 3100, 3106, 3107, 3112, 3115, 3117, 3118, 3122, 3127, 3171, 3194, 3196, 3222
Zero-point energy: 821.9 kJ/mol
Entropy at 298.15 K (vibrations below 60 cm^-1 counted as 60): 550.1 J/(mol K)
Rotational constants (GHz): 1.119, 0.229, 0.210

36
C14H20O2
H -1.5750 0.6323 -0.9569
C -0.0460 0.3586 2.0473
C -4.0078 0.5708 0.3309
H -4.7183 0.5462 1.1608
H 2.7189 -1.1831 -1.7310
H -4.1465 -1.5699 -0.0134
H 3.9226 -2.9763 -0.4929
H 0.9472 0.3029 2.4654
C 0.9427 0.5229 -0.2676
H -1.0523 0.2311 3.9344
C -2.6222 0.5042 0.9293
C 3.7399 -2.0063 -0.0315
H -3.5430 1.9292 -1.2927
H 4.5919 -1.7754 0.6116
C -1.4900 0.5463 0.1179
C 3.5693 -0.9303 -1.0948
H 3.1529 1.1841 -1.2351
H -4.0400 2.7391 0.1922
H -3.5929 -0.6493 -1.4112
C -2.4411 0.3904 2.3070
H -3.3096 0.3563 2.9526
H -5.2954 -0.6078 -0.9528
C 4.8148 -0.8124 -1.9640
C 3.2848 0.4226 -0.4686
H 5.6817 -0.5406 -1.3585
H 2.8550 -2.0893 0.5972
O 0.8407 0.6593 -1.4632
C -4.2209 1.8714 -0.4407
O 2.1173 0.3987 0.3703
H 4.6911 -0.0563 -2.7390
H 5.0348 -1.7618 -2.4501
C -4.2780 -0.6385 -0.5628
C -0.2134 0.4743 0.6672
H -5.2408 1.9272 -0.8209
H 4.0948 0.7108 0.2006
C -1.1672 0.3187 2.8633

### CC(C)COC(=O)c1cccc(C2CC2)c1, C14H18O2

Vibrational wavenumbers, cm⁻¹: 22, 38, 50, 61, 74, 118, 135, 180, 193, 219, 238, 269, 294, 337, 346, 376, 393, 424, 434, 462, 526, 565, 570, 677, 703, 764, 769, 800, 821, 835, 842, 854, 908, 924, 936, 946, 946, 948, 965, 988, 999, 1016, 1030, 1053, 1078, 1083, 1110, 1133, 1137, 1163, 1187, 1203, 1207, 1208, 1210, 1246, 1292, 1317, 1324, 1346, 1347, 1383, 1408, 1415, 1421, 1431, 1476, 1476, 1489, 1496, 1502, 1510, 1511, 1519, 1531, 1633, 1659, 1772, 3028, 3029, 3051, 3068, 3100, 3105, 3118, 3123, 3129, 3145, 3148, 3170, 3175, 3193, 3196, 3224, 3232, 3245
Zero-point energy: 764.1 kJ/mol
Entropy at 298.15 K (vibrations below 60 cm^-1 counted as 60): 531.7 J/(mol K)
Rotational constants (GHz): 1.148, 0.236, 0.210

34
C14H18O2
C 1.0693 -1.2133 -0.8921
H 2.1040 -0.7515 -4.0715
C 1.3876 0.7984 -2.7751
H -0.3297 3.0538 2.4172
H -2.5830 3.7217 1.4095
H 1.5157 1.5751 -3.5156
O -0.0472 1.6677 0.9896
H 0.3134 -3.8529 -1.3145
C 1.5673 -1.5404 -2.1524
O 0.0247 -0.4895 1.6230
H -2.4356 2.3951 0.2551
H -2.3687 3.2416 3.9354
H 2.3083 -3.0432 -3.5207
H 0.9289 -1.9673 -0.1293
H -2.3069 0.7671 2.1455
C 0.8939 1.1158 -1.5175
H -2.1221 1.5796 4.4814
H 3.3017 -4.5322 -1.8061
C -2.0975 1.8243 2.3223
H 0.6329 2.1313 -1.2634
C 0.2061 0.3651 0.7893
H 0.9565 -4.9265 -2.6397
H -3.6698 2.0636 3.7876
H -0.1040 1.3986 3.0372
C 2.5232 -3.8588 -1.4824
H -3.8643 2.5164 1.2844
C -0.5913 2.0056 2.2768
C 0.7362 0.0999 -0.5752
C 1.9307 -2.9311 -2.5140
C -2.7849 2.6600 1.2516
H 2.6444 -3.4615 -0.4856
C 1.7201 -0.5154 -3.0875
C 1.1312 -4.0925 -1.9777
C -2.5912 2.1956 3.7147